Geometry and vibrations (calculated, gas phase, Å, at the energy minimum):

CCC/C(O)=C/S, C5H10OS:

Vibrational wavenumbers, cm⁻¹: 55, 79, 156, 214, 237, 244, 282, 368, 403, 533, 627, 679, 750, 788, 830, 874, 898, 927, 944, 1060, 1103, 1118, 1176, 1248, 1295, 1315, 1364, 1379, 1415, 1426, 1479, 1498, 1508, 1510, 1685, 2666, 3036, 3042, 3052, 3086, 3100, 3114, 3119, 3219, 3662
Zero-point energy: 374.2 kJ/mol
Entropy at 298.15 K (vibrations below 60 cm^-1 counted as 60): 384.8 J/(mol K)
Rotational constants (GHz): 4.296, 1.072, 1.011

17
CCC/C(O)=C/S C5H10OS
C -0.9513 -1.3763 -1.2436
C -0.8706 -1.4617 0.2730
C 0.3453 -0.7275 0.8425
C 0.3341 0.7307 0.5239
O -0.7567 1.3608 1.0088
C 1.2954 1.3543 -0.1765
S 1.1396 3.0609 -0.5927
H -0.0549 -1.7923 -1.7052
H -1.8112 -1.9273 -1.6209
H -1.0437 -0.3419 -1.5736
H -1.7739 -1.0454 0.7190
H -0.8149 -2.5060 0.5831
H 0.3608 -0.8373 1.9289
H 1.2665 -1.1589 0.4503
H -0.6894 2.2905 0.7414
H 2.1396 0.7991 -0.5524
H 1.8852 3.5783 0.3939

CCC/C(O)=C\S, C5H10OS:

Vibrational wavenumbers, cm⁻¹: 42, 96, 186, 207, 207, 225, 274, 378, 431, 445, 474, 622, 739, 784, 831, 883, 905, 941, 960, 1059, 1100, 1112, 1216, 1223, 1273, 1295, 1355, 1378, 1414, 1428, 1483, 1499, 1508, 1513, 1689, 2674, 3037, 3046, 3055, 3084, 3112, 3118, 3122, 3147, 3815
Zero-point energy: 373.1 kJ/mol
Entropy at 298.15 K (vibrations below 60 cm^-1 counted as 60): 386.0 J/(mol K)
Rotational constants (GHz): 2.566, 1.588, 1.136

17
CCC/C(O)=C\S C5H10OS
C 0.5222 -0.1102 -1.8905
C -0.8911 -0.2318 -1.3399
C -0.9163 -0.6106 0.1448
C -0.3344 0.4526 1.0121
O -1.1608 1.5381 1.0752
C 0.8449 0.4301 1.6509
S 2.0158 -0.8679 1.4596
H 0.5107 0.1457 -2.9487
H 1.0828 0.6632 -1.3655
H 1.0668 -1.0477 -1.7750
H -1.4386 -0.9952 -1.8943
H -1.4300 0.7063 -1.4773
H -1.9487 -0.7621 0.4646
H -0.3679 -1.5369 0.3039
H -0.7450 2.2199 1.6101
H 1.1527 1.2886 2.2366
H 2.0369 -1.2822 2.7334

CCC/C(O)=C/[SiH3], C5H12OSi:

Vibrational wavenumbers, cm⁻¹: 47, 75, 100, 144, 195, 221, 279, 365, 391, 507, 532, 608, 660, 686, 779, 795, 808, 875, 897, 932, 953, 968, 987, 1056, 1102, 1112, 1143, 1244, 1292, 1308, 1361, 1376, 1404, 1423, 1480, 1498, 1507, 1510, 1679, 2199, 2248, 2254, 3036, 3042, 3052, 3087, 3102, 3115, 3119, 3163, 3777
Zero-point energy: 415.7 kJ/mol
Entropy at 298.15 K (vibrations below 60 cm^-1 counted as 60): 399.9 J/(mol K)
Rotational constants (GHz): 4.053, 1.034, 0.963

19
CCC/C(O)=C/[SiH3] C5H12OSi
C 1.9992 -0.4371 1.1516
C 0.7372 -0.2537 1.9810
C -0.2791 0.6763 1.3136
C -0.7684 0.1479 0.0022
O -1.4051 -1.0418 0.1808
C -0.5955 0.7500 -1.1877
Si -1.1610 0.1195 -2.8214
H 2.4784 0.5224 0.9523
H 2.7184 -1.0710 1.6680
H 1.7734 -0.8985 0.1906
H 0.9920 0.1632 2.9564
H 0.2665 -1.2199 2.1619
H 0.1617 1.6595 1.1508
H -1.1420 0.7990 1.9715
H -1.7175 -1.3663 -0.6705
H -0.0607 1.6915 -1.1510
H -2.0474 1.0805 -3.5055
H -1.9229 -1.1405 -2.6266
H -0.0273 -0.1807 -3.7180

CCC/C(O)=C/c1ccc(F)cc1, C11H13FO:

Vibrational wavenumbers, cm⁻¹: 35, 46, 66, 98, 110, 195, 205, 266, 305, 325, 364, 409, 419, 436, 494, 504, 540, 590, 645, 664, 726, 775, 781, 809, 837, 851, 871, 882, 901, 926, 966, 984, 1033, 1055, 1102, 1111, 1114, 1169, 1178, 1228, 1250, 1266, 1294, 1309, 1319, 1336, 1372, 1383, 1410, 1423, 1442, 1478, 1498, 1506, 1510, 1551, 1632, 1657, 1721, 3034, 3038, 3050, 3084, 3097, 3112, 3117, 3177, 3186, 3188, 3215, 3216, 3776
Zero-point energy: 566.2 kJ/mol
Entropy at 298.15 K (vibrations below 60 cm^-1 counted as 60): 465.7 J/(mol K)
Rotational constants (GHz): 2.288, 0.324, 0.311

26
CCC/C(O)=C/c1ccc(F)cc1 C11H13FO
C 0.4874 1.5698 3.0102
C 1.0363 2.5600 1.9941
C 1.6674 1.8719 0.7813
C 0.6932 1.0337 0.0224
O -0.3492 1.7801 -0.4420
C 0.8269 -0.2856 -0.1861
C -0.1213 -1.1311 -0.9275
C 0.3559 -2.0872 -1.8325
C -0.5092 -2.9025 -2.5483
C -1.8715 -2.7547 -2.3543
F -2.7150 -3.5371 -3.0473
C -2.3891 -1.8364 -1.4622
C -1.5061 -1.0336 -0.7464
H 1.2701 0.8951 3.3604
H 0.0747 2.0845 3.8767
H -0.3024 0.9583 2.5744
H 1.7930 3.1907 2.4626
H 0.2401 3.2209 1.6514
H 2.0681 2.6297 0.1044
H 2.4946 1.2374 1.1001
H -0.8942 1.2307 -1.0152
H 1.7325 -0.7501 0.1788
H 1.4227 -2.1868 -1.9792
H -0.1449 -3.6391 -3.2486
H -3.4574 -1.7684 -1.3204
H -1.9028 -0.3501 -0.0069